**Heats of reaction (computed, isolated molecules, 298.15 K, machine-learned potential, ±0.7 kcal/mol)**

reaction: reaction enthalpy (kcal/mol)
CC(=O)Oc1cnc(F)cn1 + methane (C) = ethane (CC) + O=COc1cnc(F)cn1: 10.9
CC(=O)Oc1cnc(N(C)C)cn1 + chlorine (ClCl) = CC(=O)Oc1cnc(N(C)C)c(Cl)n1 + hydrogen chloride (Cl): -26.6
CC(=O)Oc1cnc(N)cn1 + chlorine (ClCl) = CC(=O)Oc1ncc(N)nc1Cl + hydrogen chloride (Cl): -29.7
CC(=O)Oc1cnccn1 + methane (C) = ethane (CC) + O=COc1cnccn1: 10.7
CC(=O)c1cnc(-c2ccccc2)cn1 + chlorine (ClCl) = CC(=O)c1ncc(-c2ccccc2)nc1Cl + hydrogen chloride (Cl): -25.3
CC(=O)c1cnc(C(C)=O)cn1 + methylamine (CN) = CN=C(C)c1cnc(C(C)=O)cn1 + water (O): -2.6
CC(=O)c1cnc(C(N)=O)cn1 + methanol (CO) = COC(C)(O)c1cnc(C(N)=O)cn1: -9.3
CC(=O)c1cnc(C=O)cn1 + methanol (CO) = COC(O)c1cnc(C(C)=O)cn1: -12.1
CC(=O)c1cnc(CN)cn1 + methane (C) = acetaldehyde (CC=O) + Cc1cnc(CN)cn1: 8.3
CC(=O)c1cnc(CO)cn1 + nitric acid (O[N+](=O)[O-]) = CC(=O)c1ncc(CO)nc1[N+](=O)[O-] + water (O): -20.5
CC(=O)c1cnc(O)cn1 + methylamine (CN) = CN=C(C)c1cnc(O)cn1 + water (O): -1.2